# Computed vibrations (isolated molecules, harmonic)

## O=C(NCCO)c1cccc(S)c1, C9H11NO2S

Frequencies (harmonic, cm-1): 28, 42, 77, 102, 134, 159, 181, 190, 227, 280, 336, 388, 407, 425, 458, 472, 518, 550, 615, 668, 693, 742, 756, 804, 819, 891, 910, 925, 938, 989, 993, 1015, 1062, 1100, 1115, 1131, 1137, 1190, 1196, 1261, 1292, 1303, 1330, 1346, 1382, 1403, 1454, 1477, 1487, 1508, 1512, 1568, 1622, 1642, 1715, 2720, 2998, 3049, 3082, 3113, 3183, 3190, 3202, 3207, 3663, 3681
Zero-point energy: 5.149 eV
Entropy at 298.15 K (vibrations below 60 cm^-1 counted as 60): 476.0 J/(mol K)
Rotational constants (GHz): 1.675, 0.309, 0.269

## CC(=O)C/C=C/C=C/C=C/CCl, C10H13ClO

Frequencies (harmonic, cm-1): 22, 30, 51, 57, 71, 103, 133, 168, 200, 203, 246, 320, 344, 368, 383, 432, 515, 534, 563, 612, 721, 783, 823, 858, 893, 902, 922, 949, 980, 990, 1026, 1043, 1091, 1100, 1150, 1160, 1170, 1206, 1244, 1265, 1279, 1293, 1323, 1324, 1326, 1332, 1385, 1395, 1470, 1479, 1486, 1491, 1642, 1691, 1698, 1776, 3043, 3051, 3089, 3113, 3115, 3138, 3142, 3146, 3150, 3152, 3154, 3164, 3168
Zero-point energy: 5.557 eV
Entropy at 298.15 K (vibrations below 60 cm^-1 counted as 60): 506.7 J/(mol K)
Rotational constants (GHz): 2.657, 0.162, 0.157

## CC(=O)C/C=C/C=C\C=C/CCl, C10H13ClO

Frequencies (harmonic, cm-1): 18, 27, 34, 36, 85, 91, 131, 163, 212, 223, 240, 306, 367, 396, 428, 508, 515, 540, 601, 682, 703, 778, 804, 821, 869, 895, 933, 962, 970, 988, 999, 1012, 1042, 1077, 1100, 1148, 1177, 1210, 1254, 1264, 1278, 1282, 1298, 1328, 1340, 1394, 1404, 1470, 1478, 1481, 1486, 1500, 1618, 1683, 1689, 1777, 3042, 3050, 3101, 3112, 3114, 3148, 3154, 3163, 3165, 3166, 3177, 3185, 3194
Zero-point energy: 5.572 eV
Entropy at 298.15 K (vibrations below 60 cm^-1 counted as 60): 502.4 J/(mol K)
Rotational constants (GHz): 2.386, 0.189, 0.184